Isomers of C4H3BrN2 (computed, isolated molecules, 298.15 K, from a machine-learned potential, ±0.7 kJ/mol)

isomer: enthalpy above the lowest of these (kJ/mol)
- N#C/C=C\C=N\Br: 0.0
- N#C/C=C/C=N/Br: 1.0
- N#C/C=C\C=N/Br: 6.3
- N#C/C=C/C=N\Br: 6.5